## Geometry, calculated (isolated molecules, Å, at the energy minimum)

### CS(=O)(=O)[C@@H]1CC[C@@H](S)CC1, C7H14O2S2

25
C7H14O2S2
C -2.013 0.553 -0.313
S -2.791 2.375 1.633
C -0.247 1.319 1.299
H -0.055 1.606 2.332
C -1.144 -0.638 -0.707
H 0.439 -0.715 1.573
H 3.115 -0.332 -1.533
H -2.369 3.239 0.702
H -1.333 -0.925 -1.740
H 0.003 2.182 0.674
H -1.818 1.391 -0.989
H -2.002 0.194 1.801
C 2.971 -1.211 -0.910
H -3.067 0.299 -0.417
H -1.385 -1.498 -0.078
H 3.549 -2.045 -1.301
O 1.082 -2.765 -0.036
H 3.238 -1.021 0.124
C -1.726 1.000 1.115
C 0.335 -0.300 -0.523
H 1.681 0.404 1.025
H 0.623 0.484 -1.231
C 0.631 0.130 0.909
O 0.998 -1.991 -2.395
S 1.284 -1.733 -1.013

Rotational constants (GHz): 2.263, 0.391, 0.366

### CSC[C@H](Br)B(O)O, C3H8BBrO2S

16
C3H8BBrO2S
C -0.624 1.179 -0.329
O 0.893 -2.022 -0.174
S -1.611 0.301 0.905
C -0.454 0.272 2.286
H -0.336 -0.769 -2.809
H -0.097 1.276 2.507
O -0.169 -1.490 -2.198
H -1.009 -0.100 3.144
H 0.380 -0.397 2.091
Br 1.518 1.351 -2.180
B 0.439 -1.090 -1.050
H 1.379 0.530 0.143
H -1.268 1.245 -1.205
C 0.658 0.434 -0.663
H 0.712 -2.915 -0.475
H -0.410 2.194 0.008

Rotational constants (GHz): 1.576, 0.684, 0.564